## Computed bond dissociation enthalpy by substituent (gas phase, 298.15 K, ±0.02 eV)

| substituent | molecule | product | bond dissociation enthalpy (eV) |
| --- | --- | --- | --- |
| fluoro | N#CCCc1cccc(F)c1 | [CH2]C#N + [CH2]c1cccc(F)c1 | 3.073 |
| chloro | N#CCCc1cccc(Cl)c1 | [CH2]C#N + [CH2]c1cccc(Cl)c1 | 3.078 |
| trifluoromethyl | N#CCCc1cccc(C(F)(F)F)c1 | [CH2]C#N + [CH2]c1cccc(C(F)(F)F)c1 | 3.079 |
| cyano | N#CCCc1cccc(C#N)c1 | [CH2]C#N + [CH2]c1cccc(C#N)c1 | 3.081 |
| methylthio | CSc1cccc(CCC#N)c1 | [CH2]c1cccc(SC)c1 + [CH2]C#N | 3.081 |
| hydroxymethyl | N#CCCc1cccc(CO)c1 | [CH2]C#N + [CH2]c1cccc(CO)c1 | 3.090 |
| mercapto | N#CCCc1cccc(S)c1 | [CH2]C#N + [CH2]c1cccc(S)c1 | 3.090 |
| carboxy | N#CCCc1cccc(C(=O)O)c1 | [CH2]C#N + [CH2]c1cccc(C(=O)O)c1 | 3.099 |
| methoxycarbonyl | COC(=O)c1cccc(CCC#N)c1 | [CH2]c1cccc(C(=O)OC)c1 + [CH2]C#N | 3.101 |
| ethyl | CCc1cccc(CCC#N)c1 | [CH2]c1cccc(CC)c1 + [CH2]C#N | 3.106 |
| acetyl | CC(=O)c1cccc(CCC#N)c1 | [CH2]c1cccc(C(C)=O)c1 + [CH2]C#N | 3.106 |
| methoxy | COc1cccc(CCC#N)c1 | [CH2]c1cccc(OC)c1 + [CH2]C#N | 3.109 |
| tert-butyl | CC(C)(C)c1cccc(CCC#N)c1 | [CH2]c1cccc(C(C)(C)C)c1 + [CH2]C#N | 3.111 |
| aminomethyl | N#CCCc1cccc(CN)c1 | [CH2]C#N + [CH2]c1cccc(CN)c1 | 3.111 |
| amino | N#CCCc1cccc(N)c1 | [CH2]C#N + [CH2]c1cccc(N)c1 | 3.117 |
| phenyl | N#CCCc1cccc(-c2ccccc2)c1 | [CH2]C#N + [CH2]c1cccc(-c2ccccc2)c1 | 3.120 |
| methylsulfonyl | CS(=O)(=O)c1cccc(CCC#N)c1 | [CH2]c1cccc(S(C)(=O)=O)c1 + [CH2]C#N | 3.124 |
| benzyl | N#CCCc1cccc(Cc2ccccc2)c1 | [CH2]C#N + [CH2]c1cccc(Cc2ccccc2)c1 | 3.129 |
| dimethylamino | CN(C)c1cccc(CCC#N)c1 | [CH2]c1cccc(N(C)C)c1 + [CH2]C#N | 3.137 |
| carbamoyl | N#CCCc1cccc(C(N)=O)c1 | [CH2]C#N + [CH2]c1cccc(C(N)=O)c1 | 3.157 |